# Bond dissociation enthalpies, computed (gas phase, 298.15 K, machine-learned potential, ±0.5 kcal/mol)

## O=C(O)c1cccc(C=CCCl)c1

{"bond": "C-O", "radicals_formed": "O=[C]c1cccc(C=CCCl)c1 + [OH]", "bond_dissociation_enthalpy_kcal_per_mol": 109.7}
{"bond": "C-C", "radicals_formed": "O=[C]O + ClCC=Cc1c[c]ccc1", "bond_dissociation_enthalpy_kcal_per_mol": 106.8}
{"bond": "C-C", "radicals_formed": "O=C(O)c1c[c]ccc1 + [CH]=CCCl", "bond_dissociation_enthalpy_kcal_per_mol": 117.5}
{"bond": "C-C", "radicals_formed": "[CH]=Cc1cccc(C(=O)O)c1 + [CH2]Cl", "bond_dissociation_enthalpy_kcal_per_mol": 99.3}
{"bond": "C-Cl", "radicals_formed": "[CH2]C=Cc1cccc(C(=O)O)c1 + [Cl]", "bond_dissociation_enthalpy_kcal_per_mol": 65.1}
{"bond": "O-H", "radicals_formed": "[O]C(=O)c1cccc(C=CCCl)c1 + [H]", "bond_dissociation_enthalpy_kcal_per_mol": 109.7}
{"bond": "C-H", "radicals_formed": "O=C(O)c1[c]ccc(C=CCCl)c1 + [H]", "bond_dissociation_enthalpy_kcal_per_mol": 114.3}
{"bond": "C-H", "radicals_formed": "O=C(O)c1c[c]cc(C=CCCl)c1 + [H]", "bond_dissociation_enthalpy_kcal_per_mol": 113.1}
{"bond": "C-H", "radicals_formed": "O=C(O)c1cc[c]c(C=CCCl)c1 + [H]", "bond_dissociation_enthalpy_kcal_per_mol": 112.3}
{"bond": "C-H", "radicals_formed": "O=C(O)c1cccc([C]=CCCl)c1 + [H]", "bond_dissociation_enthalpy_kcal_per_mol": 104.8}
{"bond": "C-H", "radicals_formed": "O=C(O)c1cccc(C=[C]CCl)c1 + [H]", "bond_dissociation_enthalpy_kcal_per_mol": 108.4}
{"bond": "C-H", "radicals_formed": "O=C(O)c1cccc(C=C[CH]Cl)c1 + [H]", "bond_dissociation_enthalpy_kcal_per_mol": 80.1}
{"bond": "C-H", "radicals_formed": "O=C(O)c1[c]c(C=CCCl)ccc1 + [H]", "bond_dissociation_enthalpy_kcal_per_mol": 113.3}

## CC(=O)OCN=CCCN

{"bond": "C-C", "radicals_formed": "[CH3] + NCCC=NCO[C]=O", "bond_dissociation_enthalpy_kcal_per_mol": 94.0}
{"bond": "C-O", "radicals_formed": "C[C]=O + NCCC=NC[O]", "bond_dissociation_enthalpy_kcal_per_mol": 97.6}
{"bond": "C-O", "radicals_formed": "CC([O])=O + [CH2]N=CCCN", "bond_dissociation_enthalpy_kcal_per_mol": 78.9}
{"bond": "C-N", "radicals_formed": "[CH2]OC(C)=O + [N]=CCCN", "bond_dissociation_enthalpy_kcal_per_mol": 76.3}
{"bond": "C-C", "radicals_formed": "[CH]=NCOC(C)=O + [CH2]CN", "bond_dissociation_enthalpy_kcal_per_mol": 93.3}
{"bond": "C-C", "radicals_formed": "[CH2]C=NCOC(C)=O + [CH2]N", "bond_dissociation_enthalpy_kcal_per_mol": 73.2}
{"bond": "C-N", "radicals_formed": "[CH2]CC=NCOC(C)=O + [NH2]", "bond_dissociation_enthalpy_kcal_per_mol": 87.0}
{"bond": "C-H", "radicals_formed": "[CH2]C(=O)OCN=CCCN + [H]", "bond_dissociation_enthalpy_kcal_per_mol": 98.5}
{"bond": "C-H", "radicals_formed": "CC(=O)O[CH]N=CCCN + [H]", "bond_dissociation_enthalpy_kcal_per_mol": 85.0}
{"bond": "C-H", "radicals_formed": "CC(=O)OCN=[C]CCN + [H]", "bond_dissociation_enthalpy_kcal_per_mol": 97.7}
{"bond": "C-H", "radicals_formed": "CC(=O)OCN=C[CH]CN + [H]", "bond_dissociation_enthalpy_kcal_per_mol": 89.7}
{"bond": "C-H", "radicals_formed": "CC(=O)OCN=CC[CH]N + [H]", "bond_dissociation_enthalpy_kcal_per_mol": 92.7}
{"bond": "N-H", "radicals_formed": "CC(=O)OCN=CCC[NH] + [H]", "bond_dissociation_enthalpy_kcal_per_mol": 100.6}

## OCCn1cc(F)cn1

{"bond": "C-O", "radicals_formed": "[OH] + [CH2]Cn1cc(F)cn1", "bond_dissociation_enthalpy_kcal_per_mol": 97.0}
{"bond": "C-C", "radicals_formed": "[CH2]O + [CH2]n1cc(F)cn1", "bond_dissociation_enthalpy_kcal_per_mol": 83.0}
{"bond": "C-N", "radicals_formed": "[CH2]CO + FC1=C[N]N=C1", "bond_dissociation_enthalpy_kcal_per_mol": 94.2}
{"bond": "C-F", "radicals_formed": "OCCn1c[c]cn1 + [F]", "bond_dissociation_enthalpy_kcal_per_mol": 126.8}
{"bond": "O-H", "radicals_formed": "[O]CCn1cc(F)cn1 + [H]", "bond_dissociation_enthalpy_kcal_per_mol": 107.4}
{"bond": "C-H", "radicals_formed": "O[CH]Cn1cc(F)cn1 + [H]", "bond_dissociation_enthalpy_kcal_per_mol": 94.4}
{"bond": "C-H", "radicals_formed": "OC[CH]n1cc(F)cn1 + [H]", "bond_dissociation_enthalpy_kcal_per_mol": 93.8}
{"bond": "C-H", "radicals_formed": "OCCn1[c]c(F)cn1 + [H]", "bond_dissociation_enthalpy_kcal_per_mol": 121.4}
{"bond": "C-H", "radicals_formed": "OCCn1cc(F)[c]n1 + [H]", "bond_dissociation_enthalpy_kcal_per_mol": 119.3}

## O=c1cc(-c2ccco2)[nH]c(=O)[nH]1

{"bond": "C-C", "radicals_formed": "O=c1c[c][nH]c(=O)[nH]1 + [c]1ccco1", "bond_dissociation_enthalpy_kcal_per_mol": 129.4}
{"bond": "C-H", "radicals_formed": "O=c1[c]c(-c2ccco2)[nH]c(=O)[nH]1 + [H]", "bond_dissociation_enthalpy_kcal_per_mol": 119.8}
{"bond": "C-H", "radicals_formed": "O=c1cc(-c2[c]cco2)[nH]c(=O)[nH]1 + [H]", "bond_dissociation_enthalpy_kcal_per_mol": 120.6}
{"bond": "C-H", "radicals_formed": "O=c1cc(-c2c[c]co2)[nH]c(=O)[nH]1 + [H]", "bond_dissociation_enthalpy_kcal_per_mol": 120.7}
{"bond": "C-H", "radicals_formed": "O=c1cc(-c2cc[c]o2)[nH]c(=O)[nH]1 + [H]", "bond_dissociation_enthalpy_kcal_per_mol": 120.8}
{"bond": "N-H", "radicals_formed": "O=C1C=C(c2ccco2)[N]C(=O)N1 + [H]", "bond_dissociation_enthalpy_kcal_per_mol": 99.9}
{"bond": "N-H", "radicals_formed": "O=C1C=C(c2ccco2)NC(=O)[N]1 + [H]", "bond_dissociation_enthalpy_kcal_per_mol": 121.8}

## C=CCOC(C)=N

{"bond": "C-C", "radicals_formed": "[CH]=C + [CH2]OC(C)=N", "bond_dissociation_enthalpy_kcal_per_mol": 99.2}
{"bond": "C-O", "radicals_formed": "[CH2]C=C + CC(=N)[O]", "bond_dissociation_enthalpy_kcal_per_mol": 64.7}
{"bond": "C-O", "radicals_formed": "C=CC[O] + C[C]=N", "bond_dissociation_enthalpy_kcal_per_mol": 98.1}
{"bond": "C-C", "radicals_formed": "C=CCO[C]=N + [CH3]", "bond_dissociation_enthalpy_kcal_per_mol": 95.1}
{"bond": "C-H", "radicals_formed": "[CH]=CCOC(C)=N + [H]", "bond_dissociation_enthalpy_kcal_per_mol": 112.0}
{"bond": "C-H", "radicals_formed": "C=[C]COC(C)=N + [H]", "bond_dissociation_enthalpy_kcal_per_mol": 109.4}
{"bond": "C-H", "radicals_formed": "C=C[CH]OC(C)=N + [H]", "bond_dissociation_enthalpy_kcal_per_mol": 83.0}
{"bond": "C-H", "radicals_formed": "[CH2]C(=N)OCC=C + [H]", "bond_dissociation_enthalpy_kcal_per_mol": 96.3}
{"bond": "N-H", "radicals_formed": "C=CCOC(C)=[N] + [H]", "bond_dissociation_enthalpy_kcal_per_mol": 98.2}

## CC(C)C=Cc1cccs1

{"bond": "C-C", "radicals_formed": "[CH3] + C[CH]C=Cc1cccs1", "bond_dissociation_enthalpy_kcal_per_mol": 68.1}
{"bond": "C-C", "radicals_formed": "C[CH]C + [CH]=Cc1cccs1", "bond_dissociation_enthalpy_kcal_per_mol": 100.3}
{"bond": "C-C", "radicals_formed": "[CH]=CC(C)C + [c]1cccs1", "bond_dissociation_enthalpy_kcal_per_mol": 122.7}
{"bond": "C-H", "radicals_formed": "[CH2]C(C)C=Cc1cccs1 + [H]", "bond_dissociation_enthalpy_kcal_per_mol": 101.9}
{"bond": "C-H", "radicals_formed": "C[C](C)C=Cc1cccs1 + [H]", "bond_dissociation_enthalpy_kcal_per_mol": 77.1}
{"bond": "C-H", "radicals_formed": "CC(C)[C]=Cc1cccs1 + [H]", "bond_dissociation_enthalpy_kcal_per_mol": 108.8}
{"bond": "C-H", "radicals_formed": "CC(C)C=[C]c1cccs1 + [H]", "bond_dissociation_enthalpy_kcal_per_mol": 102.3}
{"bond": "C-H", "radicals_formed": "CC(C)C=Cc1[c]ccs1 + [H]", "bond_dissociation_enthalpy_kcal_per_mol": 115.6}
{"bond": "C-H", "radicals_formed": "CC(C)C=Cc1c[c]cs1 + [H]", "bond_dissociation_enthalpy_kcal_per_mol": 115.4}
{"bond": "C-H", "radicals_formed": "CC(C)C=Cc1cc[c]s1 + [H]", "bond_dissociation_enthalpy_kcal_per_mol": 117.5}

## c1cc(C2CC2)cs1

{"bond": "C-C", "radicals_formed": "[c]1ccsc1 + [CH]1CC1", "bond_dissociation_enthalpy_kcal_per_mol": 114.6}
{"bond": "C-H", "radicals_formed": "[c]1cc(C2CC2)cs1 + [H]", "bond_dissociation_enthalpy_kcal_per_mol": 117.0}
{"bond": "C-H", "radicals_formed": "[c]1cscc1C1CC1 + [H]", "bond_dissociation_enthalpy_kcal_per_mol": 114.4}
{"bond": "C-H", "radicals_formed": "c1cc([C]2CC2)cs1 + [H]", "bond_dissociation_enthalpy_kcal_per_mol": 97.9}
{"bond": "C-H", "radicals_formed": "[CH]1CC1c1ccsc1 + [H]", "bond_dissociation_enthalpy_kcal_per_mol": 107.8}
{"bond": "C-H", "radicals_formed": "[c]1sccc1C1CC1 + [H]", "bond_dissociation_enthalpy_kcal_per_mol": 117.5}

## Nc1nccnn1

{"bond": "C-N", "radicals_formed": "[NH2] + [c]1nccnn1", "bond_dissociation_enthalpy_kcal_per_mol": 112.4}
{"bond": "N-H", "radicals_formed": "[NH]c1nccnn1 + [H]", "bond_dissociation_enthalpy_kcal_per_mol": 104.1}
{"bond": "C-H", "radicals_formed": "Nc1n[c]cnn1 + [H]", "bond_dissociation_enthalpy_kcal_per_mol": 105.0}
{"bond": "C-H", "radicals_formed": "Nc1nc[c]nn1 + [H]", "bond_dissociation_enthalpy_kcal_per_mol": 110.6}